**Computed bonds broken and formed (gas phase, 298.15 K, bond dissociation enthalpies in kJ/mol, ±2 kJ/mol)**

O=CC(=S)Cc1ccc(Cl)cc1 + Cl (hydrogen chloride) -> Clc1ccc(Cl)cc1 + CC(=S)C=O; broken C-C in O=CC(=S)Cc1ccc(Cl)cc1 355, Cl-H in Cl (hydrogen chloride) 431; formed C-Cl in Clc1ccc(Cl)cc1 406, C-H in CC(=S)C=O 350; ΔH 786 - 756 = 30 kJ/mol

O=CC(=S)Cc1ccccc1 + OO (hydrogen peroxide) -> O=CO (formic acid) + OC(=S)Cc1ccccc1; broken C-C in O=CC(=S)Cc1ccccc1 327, O-O in OO (hydrogen peroxide) 210; formed C-O in O=CO (formic acid) 457, C-O in OC(=S)Cc1ccccc1 439; ΔH 537 - 896 = -359 kJ/mol

O=[N+]([O-])c1ccc(C(=S)CCl)cc1 + Cl (hydrogen chloride) -> S=C(Cl)CCl + O=[N+]([O-])c1ccccc1 (nitrobenzene); broken C-C in O=[N+]([O-])c1ccc(C(=S)CCl)cc1 416, Cl-H in Cl (hydrogen chloride) 431; formed C-Cl in S=C(Cl)CCl 329, C-H in O=[N+]([O-])c1ccccc1 (nitrobenzene) 474; ΔH 847 - 803 = 44 kJ/mol